Calculated conformers (gas phase, atoms numbered as in the SMILES, hydrogens last, from a machine-learned potential, ±0.1 kcal/mol)

C/C(O)=C/C(C)(C)C

conformer: shape, energy above the lowest (kcal/mol)
1: C1-C2-O3-H12 -180°; C2-C4-C5-C6 -180°, 0.00
2: C1-C2-O3-H12 0°; C2-C4-C5-C6 0°, 1.43

C/C(O)=C\C(C)(C)C

1: C1-C2-O3-H12 -179°; C2-C4-C5-C6 -62°, 0.00
2: C1-C2-O3-H12 0°; C2-C4-C5-C6 -62°, 1.77
3: C1-C2-O3-H12 0°; C2-C4-C5-C6 0°, 3.82